Computed enthalpies of isomers (isolated molecules, 298.15 K, ±0.009 eV)

C6H3F3N4O4:

isomer: relative enthalpy (eV)
- O=[N+]([O-])c1nncc(/C=N\O)c1OC(F)(F)F: 0.133
- O=[N+]([O-])c1nncc(/C=N/O)c1OC(F)(F)F: 0.000

C7H15BO3:

- OCC[C@@H]1CC[C@@H](B(O)O)C1: 0.013
- OCC[C@@H]1CC[C@H](B(O)O)C1: 0.000

C6H7ClO4:

- CC(=O)OCC(=O)/C=C(/O)Cl: 0.483
- CC(=O)OCC(=O)/C=C(\O)Cl: 0.000

C9H13N:

- C=CCC/C(C#CC)=N\C: 0.161
- C=CCC/C(C#CC)=N/C: 0.000